Electron affinities of radicals, computed (gas phase, 298.15 K, machine-learned potential, ±0.02 eV):

radical	anion	electron affinity (eV)
CC(CC[NH])C[N+](=O)[O-]	CC(CC[NH-])C[N+](=O)[O-]	1.312
CC(CC[O])CC(=O)O	CC(CC[O-])CC(=O)O	2.198
CC([CH]C(=O)O)CCO	CC([CH-]C(=O)O)CCO	2.122
CC(CCO)CC([O])=O	CC(CCO)CC(=O)[O-]	3.800
CC(CC[O])CC(C)(C)C	CC(CC[O-])CC(C)(C)C	2.024
CC(CC[O])CC(F)(F)F	CC(CC[O-])CC(F)(F)F	2.301